## Effects of one substituent (calculated, gas phase, 298.15 K, ±2 kJ/mol)

### Bond dissociation enthalpy

substituent: molecule, product, bond dissociation enthalpy (kJ/mol)
- carbamoyl: CON1CCOC(C(N)=O)C1, CON1[CH]COC(C(N)=O)C1 + [H], 402
- cyclopropyl: CON1CCOC(C2CC2)C1, CON1[CH]COC(C2CC2)C1 + [H], 402
- aminomethyl: CON1CCOC(CN)C1, CON1[CH]COC(CN)C1 + [H], 402
- vinyl: C=CC1CN(OC)CCO1, C=CC1CN(OC)[CH]CO1 + [H], 403
- trifluoromethyl: CON1CCOC(C(F)(F)F)C1, CON1[CH]COC(C(F)(F)F)C1 + [H], 404

### Loss of water

substituent: molecule, product, reaction enthalpy (kJ/mol)
- vinyl: C=CCCC(C=C)CO, C=CCCC(=C)C=C + O, 21
- ethyl: C=CCCC(CC)CO, C=CCCC(=C)CC + O, 23
- methyl: C=CCCC(C)CO, C=CCCC(=C)C + O, 26
- H: C=CCCCCO, C=CCCC=C + O, 35
- methylsulfonyl: C=CCCC(CO)S(C)(=O)=O, C=CCCC(=C)S(C)(=O)=O + O, 45

### Proton affinity

substituent: molecule, product, proton affinity (kJ/mol)
- acetyl: CC(=O)NCOC(=O)c1cccc(C(C)=O)c1, CC(=O)NCOC(=[OH+])c1cccc(C(C)=O)c1, 855
- acetoxy: CC(=O)NCOC(=O)c1cccc(OC(C)=O)c1, CC(=O)NCOC(=[OH+])c1cccc(OC(C)=O)c1, 862
- isopropyl: CC(=O)NCOC(=O)c1cccc(C(C)C)c1, CC(=O)NCOC(=[OH+])c1cccc(C(C)C)c1, 920
- tert-butyl: CC(=O)NCOC(=O)c1cccc(C(C)(C)C)c1, CC(=O)NCOC(=[OH+])c1cccc(C(C)(C)C)c1, 922
- dimethylamino: CC(=O)NCOC(=O)c1cccc(N(C)C)c1, CC(=O)NCOC(=[OH+])c1cccc(N(C)C)c1, 928